Proton affinities, calculated (gas phase, 298.15 K, ±0.5 kcal/mol)

**COCC(O)C(O)C=O**

{"ion_formed": "C[OH+]CC(O)C(O)C=O", "atom": "O", "proton_affinity_kcal_per_mol": 204.7}
{"ion_formed": "COCC([OH2+])C(O)C=O", "atom": "O", "proton_affinity_kcal_per_mol": 196.6}

**Nc1ccc(C2CSCS2)cc1**

{"ion_formed": "[NH3+]c1ccc(C2CSCS2)cc1", "atom": "N", "proton_affinity_kcal_per_mol": 211.5}
{"ion_formed": "Nc1ccc(C2CSC[SH+]2)cc1", "atom": "S", "proton_affinity_kcal_per_mol": 206.7}
{"ion_formed": "Nc1ccc(C2C[SH+]CS2)cc1", "atom": "S", "proton_affinity_kcal_per_mol": 205.0}

**Clc1ccc(-c2cccnc2)cc1**

{"ion_formed": "Clc1ccc(-c2ccc[nH+]c2)cc1", "atom": "N", "proton_affinity_kcal_per_mol": 224.2}

**Nc1ccc(CC(=O)C=CCC(=O)O)cc1**

{"ion_formed": "[NH3+]c1ccc(CC(=O)C=CCC(=O)O)cc1", "atom": "N", "proton_affinity_kcal_per_mol": 216.7}
{"ion_formed": "Nc1ccc(CC(=[OH+])C=CCC(=O)O)cc1", "atom": "O", "proton_affinity_kcal_per_mol": 214.4}

**O=C(O)C(O)C(=O)OCS**

{"ion_formed": "O=C(O)C(O)C(=[OH+])OCS", "atom": "O", "proton_affinity_kcal_per_mol": 197.1}
{"ion_formed": "O=C(OCS)C(O)C(O)=[OH+]", "atom": "O", "proton_affinity_kcal_per_mol": 196.5}
{"ion_formed": "O=C(O)C([OH2+])C(=O)OCS", "atom": "O", "proton_affinity_kcal_per_mol": 190.5}
{"ion_formed": "O=C(O)C(O)C(=O)OC[SH2+]", "atom": "S", "proton_affinity_kcal_per_mol": 186.0}
{"ion_formed": "O=C(O)C(O)C(=O)[OH+]CS", "atom": "O", "proton_affinity_kcal_per_mol": 179.7}
{"ion_formed": "O=C([OH2+])C(O)C(=O)OCS", "atom": "O", "proton_affinity_kcal_per_mol": 173.2}

**Fc1ccc2nc(F)[nH]c2c1**

{"ion_formed": "Fc1ccc2[nH+]c(F)[nH]c2c1", "atom": "N", "proton_affinity_kcal_per_mol": 214.2}

**NC(=O)COC(=O)C(N)Br**

{"ion_formed": "NC(=O)COC(=O)C([NH3+])Br", "atom": "N", "proton_affinity_kcal_per_mol": 212.6}
{"ion_formed": "NC(=[OH+])COC(=O)C(N)Br", "atom": "O", "proton_affinity_kcal_per_mol": 207.8}

**CS(=O)(=O)OCBr**

{"ion_formed": "CS(=O)(=[OH+])OCBr", "atom": "O", "proton_affinity_kcal_per_mol": 187.7}
{"ion_formed": "CS(=O)(=O)[OH+]CBr", "atom": "O", "proton_affinity_kcal_per_mol": 170.8}

**CCN1CC(N)CC1=O**

{"ion_formed": "CCN1CC(N)CC1=[OH+]", "atom": "O", "proton_affinity_kcal_per_mol": 221.3}
{"ion_formed": "CCN1CC([NH3+])CC1=O", "atom": "N", "proton_affinity_kcal_per_mol": 215.0}

**O=CCNS(=O)(=O)CCl**

{"ion_formed": "O=CCNS(=O)(=[OH+])CCl", "atom": "O", "proton_affinity_kcal_per_mol": 193.3}
{"ion_formed": "O=S(=O)(CCl)NCC=[OH+]", "atom": "O", "proton_affinity_kcal_per_mol": 193.0}

**C#CNC(F)(C#N)c1nncn1CC(C)=O**

{"ion_formed": "C#CNC(F)(C#N)c1n[nH+]cn1CC(C)=O", "atom": "N", "proton_affinity_kcal_per_mol": 216.8}
{"ion_formed": "C#CNC(F)(C#N)c1[nH+]ncn1CC(C)=O", "atom": "N", "proton_affinity_kcal_per_mol": 216.8}
{"ion_formed": "C#C[NH2+]C(F)(C#N)c1nncn1CC(C)=O", "atom": "N", "proton_affinity_kcal_per_mol": 191.6}
{"ion_formed": "C#CNC(F)(C#[NH+])c1nncn1CC(C)=O", "atom": "N", "proton_affinity_kcal_per_mol": 183.3}
{"ion_formed": "C#CNC(F)(C#N)c1nncn1CC(C)=[OH+]", "atom": "O", "proton_affinity_kcal_per_mol": 180.5}

**COC(=O)CSCCc1ccccc1**

{"ion_formed": "COC(=[OH+])CSCCc1ccccc1", "atom": "O", "proton_affinity_kcal_per_mol": 210.2}
{"ion_formed": "COC(=O)C[SH+]CCc1ccccc1", "atom": "S", "proton_affinity_kcal_per_mol": 207.0}
{"ion_formed": "C[OH+]C(=O)CSCCc1ccccc1", "atom": "O", "proton_affinity_kcal_per_mol": 192.6}